Geometry, calculated (isolated molecules, Å, at the energy minimum)

**C#Cc1nc(CO)c(Oc2ccnnn2)c2ncn(C(N)=O)c12, C13H9N7O3**

32
C#Cc1nc(CO)c(Oc2ccnnn2)c2ncn(C(N)=O)c12 C13H9N7O3
C -0.945 1.560 0.447
C -2.167 -2.145 2.974
H -2.773 2.148 1.377
C 0.644 -2.084 -1.537
C 0.534 1.525 -1.360
C 2.201 -1.025 -3.040
N -0.202 -2.868 4.116
O 2.386 -2.092 -3.575
N -0.191 -1.917 -0.558
H 2.669 0.987 -2.929
H 2.208 3.782 -3.768
N 1.154 -0.913 -2.067
C -0.259 -0.548 -0.406
N 2.953 0.071 -3.231
C -1.527 -2.939 3.891
C 1.213 2.362 -2.304
C -1.717 2.428 1.411
H -3.226 -2.190 2.775
C -1.325 -1.274 2.301
H 3.624 0.001 -3.974
C 0.560 0.124 -1.334
C 1.745 3.117 -3.081
N -0.208 2.193 -0.466
H -1.359 2.222 2.425
C -1.005 0.179 0.504
N 0.519 -2.006 3.443
N -0.028 -1.202 2.535
O -1.867 -0.433 1.390
H 0.967 -3.026 -1.942
H -0.944 3.844 0.386
H -2.054 -3.673 4.484
O -1.578 3.791 1.114

Rotational constants (GHz): 0.381, 0.200, 0.143

**O=[N+]([O-])C(=S)CCCl, C3H4ClNO2S**

12
O=[N+]([O-])C(=S)CCCl C3H4ClNO2S
S -0.639 -1.400 2.166
H -0.869 -0.752 -1.198
Cl -0.263 2.316 0.739
H 0.742 1.134 -1.023
H -0.883 1.698 -1.437
C -0.110 -0.834 0.771
H -1.897 -0.011 0.045
C -0.874 -0.127 -0.304
C -0.280 1.224 -0.670
N 1.343 -1.031 0.406
O 2.180 -0.897 1.272
O 1.550 -1.320 -0.767

Rotational constants (GHz): 1.787, 1.086, 0.891

**NCN(N)[C@H]1CCCN[C@H]1CO[C@H]1COC[C@@H]2OC[C@H]21, C13H26N4O3**

46
NCN(N)[C@H]1CCCN[C@H]1CO[C@H]1COC[C@@H]2OC[C@H]21 C13H26N4O3
H 0.839 2.302 -1.615
H 4.355 -2.559 -1.374
H 0.599 -4.389 1.471
O 2.593 -2.815 -2.444
H 1.294 -1.471 -3.184
C -1.108 0.240 1.115
H -0.104 3.477 1.644
C -0.410 1.547 0.704
H 3.676 -4.207 -1.427
H -0.000 2.110 2.738
C 1.167 -3.173 -0.355
H 0.650 3.529 -0.355
C 3.437 -3.149 -1.328
H 2.230 -0.864 -1.808
H -2.101 1.885 -2.053
N -0.317 3.935 -2.132
C 0.123 2.989 -1.140
H -0.338 -2.410 -1.729
C -0.556 2.514 1.887
O 0.282 -0.887 -0.496
H 0.650 1.305 0.555
C -0.968 -0.951 0.177
H -2.107 3.341 3.144
H -3.764 1.487 2.702
H 2.759 -1.857 0.264
H 1.114 -4.112 -0.907
O 2.586 -3.752 1.077
C -2.696 1.358 2.529
C -2.023 2.702 2.263
N -0.945 2.221 -0.493
H -0.855 0.817 -1.943
H -2.275 0.911 3.435
N -2.516 0.393 1.446
N -1.565 1.321 -1.407
C 2.622 -2.886 -0.084
H -1.044 4.528 -1.754
H 0.939 -2.653 1.787
H -1.036 -1.869 0.768
H -1.780 -0.956 -0.551
H -0.600 -0.033 2.047
C 1.146 -3.510 1.141
C 0.564 -2.077 -1.205
H -0.686 3.472 -2.951
C 1.698 -1.733 -2.210
H -2.537 3.203 1.441
H -2.989 0.724 0.612

Rotational constants (GHz): 0.542, 0.195, 0.162

**NCN(N)[C@H]1CCCN[C@H]1CO[C@H]1COC[C@@H]2OC[C@@H]21, C13H26N4O3**

46
NCN(N)[C@H]1CCCN[C@H]1CO[C@H]1COC[C@@H]2OC[C@@H]21 C13H26N4O3
H 1.551 0.217 0.588
H 2.144 2.285 -0.480
H -0.138 -1.895 -0.422
H 2.242 2.262 -2.250
H 0.978 0.793 4.260
H 0.304 -0.792 4.680
H -0.245 -0.907 -4.947
C 0.099 -1.623 2.278
H 1.268 0.801 -4.072
C 0.197 1.012 -4.041
N -0.486 -1.112 -2.890
N 1.517 0.496 -1.427
N 1.677 -0.326 -0.270
H -1.820 0.113 -1.907
C 0.307 0.005 3.927
C -1.301 -1.238 1.819
C 2.402 1.669 -1.355
O -1.250 -0.483 0.623
C -2.506 -0.948 4.165
H 2.626 -0.674 -0.281
H 0.659 -2.058 1.455
C -0.835 -0.326 -1.714
O -1.933 0.151 4.910
H -2.753 0.226 2.350
H -1.889 -2.152 1.656
H 4.057 0.939 -0.400
H 4.073 0.727 -2.025
H -0.203 1.429 -0.616
O 0.831 -0.489 2.707
H -1.153 1.590 3.586
H 0.401 2.713 -2.703
H -0.042 1.623 -4.913
C 0.102 0.887 -1.524
H -2.047 -1.900 4.446
N 3.807 1.360 -1.282
C -1.122 0.517 3.767
H -1.640 -0.086 -4.266
H -1.200 2.031 -2.760
C -0.139 1.769 -2.758
H 0.478 -1.411 -2.776
H -3.584 -1.010 4.294
H -1.888 -1.902 -0.733
C -1.986 -0.362 2.848
C -1.019 -1.265 -0.536
H 0.040 -2.357 3.092
C -0.580 -0.303 -4.105

Rotational constants (GHz): 0.613, 0.192, 0.166

**NCN(N)[C@H]1CCCN[C@H]1CO[C@@H]1COC[C@H]2OC[C@H]21, C13H26N4O3**

46
NCN(N)[C@H]1CCCN[C@H]1CO[C@@H]1COC[C@H]2OC[C@H]21 C13H26N4O3
H 0.727 2.600 -1.728
C 0.011 -0.269 2.213
C -1.383 -0.283 -0.409
N 0.907 2.119 -0.846
N 3.480 1.173 -0.286
C 0.800 -1.247 -2.512
H 0.127 -2.913 -3.706
H 3.134 2.081 -0.002
H -0.836 2.371 2.501
C -0.063 -1.758 2.569
H -2.146 -0.334 2.042
C -0.141 -1.868 -3.538
H 0.054 2.127 -0.301
H 0.532 0.800 -3.097
H -0.031 -1.350 -4.495
C -1.592 1.603 2.711
H -1.956 0.161 -3.643
H 1.816 -1.279 -2.900
H 2.948 -0.315 -1.602
H -1.731 -2.344 -2.171
N 1.225 0.747 -1.100
N -1.971 -0.376 -2.785
H 0.346 1.872 4.452
H 2.891 1.325 -2.263
H 3.360 0.556 0.506
C 2.668 0.709 -1.380
H 1.489 -0.058 3.838
H -0.966 -2.293 2.274
C 0.404 -0.116 3.697
H -1.402 1.316 -1.774
H -0.333 0.646 5.548
H 0.756 0.036 1.479
C -0.265 0.961 4.508
O -1.579 1.247 4.077
O -0.057 -1.454 3.980
H -2.271 -2.146 -3.827
O -1.365 0.801 0.508
C -1.099 0.269 -1.804
C -1.331 0.377 1.859
H -2.576 2.011 2.490
H 0.792 -1.840 -1.592
C -1.585 -1.751 -3.078
H -2.373 -0.750 -0.401
H -0.637 -1.027 -0.116
H 0.823 -2.330 2.284
C 0.402 0.192 -2.180

Rotational constants (GHz): 0.505, 0.215, 0.191

**NCN(N)[C@H]1CCCN[C@H]1CO[C@@H]1COC[C@@H]2OC[C@H]12, C13H26N4O3**

46
NCN(N)[C@H]1CCCN[C@H]1CO[C@@H]1COC[C@@H]2OC[C@H]12 C13H26N4O3
C -2.186 0.603 1.324
C -2.975 1.157 0.142
H 2.032 -2.628 -1.309
H -2.867 -0.036 1.904
H -2.456 3.382 2.847
H -4.210 -0.575 -0.179
H -1.692 -0.331 -1.866
N -1.641 -1.366 0.011
H -0.591 -0.815 1.677
H -1.644 -0.573 3.898
N -1.673 1.697 2.162
H 5.249 -0.843 -1.956
N -1.619 0.389 4.210
C 3.004 -2.374 -0.889
H 2.049 1.214 -2.845
H -2.724 -1.748 -1.712
O 2.203 -0.774 -3.324
H 2.349 1.056 -0.600
C 4.206 -1.153 -2.041
O 1.055 -0.487 -0.223
H 3.850 -0.601 0.060
C 3.616 -0.717 -3.361
C -3.486 0.021 -0.738
C 1.700 0.239 -2.479
H -0.544 2.119 3.828
C -2.345 -0.881 -1.172
H 0.616 0.204 -2.568
C 3.289 -0.867 -0.832
H -3.996 0.424 -1.614
H 3.182 -2.933 0.027
H -3.799 1.756 0.520
H 0.026 0.746 2.885
C 0.059 0.462 0.123
H -2.334 1.828 -0.436
O 4.063 -2.574 -1.853
H 0.481 1.229 0.778
H -1.201 0.398 5.128
H -3.108 2.029 3.514
H -0.318 0.967 -0.770
H -0.898 -1.994 -0.267
C 2.103 0.068 -1.006
H 3.942 0.303 -3.607
H 3.945 -1.397 -4.145
C -1.054 -0.306 0.827
C -0.866 1.232 3.283
N -2.791 2.450 2.642

Rotational constants (GHz): 0.647, 0.166, 0.150